Electron affinities of radicals (computed, gas phase, 298.15 K, machine-learned potential, ±2 kJ/mol)

radical,anion,electron affinity (kJ/mol)
N#C[CH]C(N)C(=O)NCOC(F)(F)F,N#C[CH-]C(N)C(=O)NCOC(F)(F)F,206
N#CC[C](N)C(=O)NCOC(F)(F)F,N#CC[C-](N)C(=O)NCOC(F)(F)F,207
N#CCC(N)C(=O)[N]COC(F)(F)F,N#CCC(N)C(=O)[N-]COC(F)(F)F,377
N#C[CH]CNC(=O)C(N)Cl,N#C[CH-]CNC(=O)C(N)Cl,207
N#CCC[N]C(=O)C(N)Cl,N#CCC[N-]C(=O)C(N)Cl,358
N#CCCNC(=O)[C](N)Cl,N#CCCNC(=O)[C-](N)Cl,154
N#C[CH]CNC(=O)CN,N#C[CH-]CNC(=O)CN,184
N#CCC[N]C(=O)CN,N#CCC[N-]C(=O)CN,321
N#CCCNC(=O)[CH]N,N#CCCNC(=O)[CH-]N,114